Effects of one substituent, calculated (gas phase, 298.15 K, ±1.9 kJ/mol):

**Bond dissociation enthalpy**

substituent: molecule | product | bond dissociation enthalpy (kJ/mol)
2-thienyl: FC(F)(F)OCCc1cccs1 | [CH2]OC(F)(F)F + [CH2]c1cccs1 | 319
hydroxy: OCCOC(F)(F)F | [CH2]O + [CH2]OC(F)(F)F | 371
methyl: CCCOC(F)(F)F | [CH2]C + [CH2]OC(F)(F)F | 381
H: CCOC(F)(F)F | [CH3] + [CH2]OC(F)(F)F | 385
hydroxymethyl: OCCCOC(F)(F)F | [CH2]CO + [CH2]OC(F)(F)F | 386

carboxy: C=Cc1ccccc1C(=O)O | C=Cc1c[c]ccc1C(=O)O + [H] | 471
hydroxymethyl: C=Cc1ccccc1CO | C=Cc1c[c]ccc1CO + [H] | 471
cyclopropyl: C=Cc1ccccc1C1CC1 | C=Cc1c[c]ccc1C1CC1 + [H] | 472
methylthio: C=Cc1ccccc1SC | C=Cc1c[c]ccc1SC + [H] | 472
vinyl: C=Cc1ccccc1C=C | C=Cc1c[c]ccc1C=C + [H] | 472

**Proton affinity**

substituent: molecule | product | proton affinity (kJ/mol)
cyano: CCC(N)C#N | CCC([NH3+])C#N | 849
4-pyridyl: CCC(N)c1ccncc1 | CCC([NH3+])c1ccncc1 | 908
chloromethyl: CCC(N)CCl | CCC([NH3+])CCl | 914
H: CCCN | CCC[NH3+] | 918
propargyl: C#CCC(N)CC | C#CCC([NH3+])CC | 931